## Electron affinities of radicals, computed (isolated molecules, 298.15 K, ±0.4 kcal/mol)

radical	anion	electron affinity (kcal/mol)
[CH2]S(=O)C=CCl	[CH2-]S(=O)C=CCl	50.2
N=C([S])CCN	N=C([S-])CCN	65.5